Vibrations of C#CNCc1nc(S(=O)(=O)CCl)n[nH]1, C6H7ClN4O2S (calculated, isolated molecules, harmonic)

Harmonic vibrations (cm^-1): 20, 36, 56, 83, 119, 124, 149, 180, 210, 267, 288, 315, 356, 385, 411, 447, 489, 519, 554, 579, 621, 667, 683, 716, 742, 756, 783, 827, 880, 922, 1005, 1048, 1065, 1150, 1161, 1174, 1192, 1263, 1269, 1315, 1350, 1363, 1412, 1431, 1457, 1473, 1486, 1488, 1586, 2191, 3080, 3097, 3148, 3180, 3463, 3577, 3590
Zero-point energy: 90.3 kcal/mol
Entropy at 298.15 K (vibrations below 60 cm^-1 counted as 60): 498.2 J/(mol K)
Rotational constants (GHz): 1.087, 0.298, 0.278